Computed bond dissociation enthalpy by substituent (gas phase, 298.15 K, from a machine-learned potential, ±2 kJ/mol):

substituent,molecule,product,bond dissociation enthalpy (kJ/mol)
carbamoyl,NC(=O)N1CCC(S)CC1,NC(=O)N1CC[C](S)CC1 + [H],391
H,SC1CCNCC1,S[C]1CCNCC1 + [H],391
cyano,N#CN1CCC(S)CC1,N#CN1CC[C](S)CC1 + [H],391
hydroxy,ON1CCC(S)CC1,ON1CC[C](S)CC1 + [H],391
trifluoromethyl,FC(F)(F)N1CCC(S)CC1,FC(F)(F)N1CC[C](S)CC1 + [H],391